Binding of pairs of molecules (calculated, gas phase, best geometry found, against the relaxed molecules far apart, from a machine-learned potential, ±0.004 eV)

| pair | energy gained on contact (eV) |
| --- | --- |
| C[P@@H]CC(C)=O with C#C (acetylene) | 0.163 |
| C[S@@](=O)[C@@H]1CS1 with CC=O (acetaldehyde) | 0.340 |
| Clc1ccccc1 (chlorobenzene) with CCCC (butane) | 0.129 |
| Cl[C@@H]1CCCO1 with C1CCOC1 (tetrahydrofuran) | 0.220 |
| O=C=O (carbon dioxide) with C1=CCC=C1 (cyclopentadiene) | 0.140 |
| COC(=O)CP with COC (dimethyl ether) | 0.198 |
| ClC(Cl)Cl (chloroform) with c1ccc2[nH]ccc2c1 (indole) | 0.298 |
| C#CO with c1ccsc1 (thiophene) | 0.259 |
| C[C@@H](CN)N=O with c1ccccc1 (benzene) | 0.133 |
| [Cl-] (chloride) with CC (ethane) | 0.178 |
| CO (methanol) with C=C (ethylene) | 0.122 |
| Cl (hydrogen chloride) with ClC(Cl)Cl (chloroform) | 0.115 |